Distorted molecules: computed positions (Å), displacements from the relaxed shape (Å), forces (eV/Å, ±0.009) and work on the way back, half of force times distance (eV); atoms in the order of the SMILES, hydrogens last

## C#CCC[C@@H](C=O)c1ccccc1

{"atoms": ["C", "C", "C", "C", "C", "C", "O", "C", "C", "C", "C", "C", "C", "H", "H", "H", "H", "H", "H", "H", "H", "H", "H", "H", "H"],
 "positions": [[3.77, 0.36, 0.2], [2.79, 0.11, 0.83], [1.51, -0.18, 1.61], [0.83, -1.44, 1.12], [0.28, -1.24, -0.46], [-0.48, -2.34, -0.83], [-0.59, -3.35, -0.18], [-0.54, -0.06, -0.5], [0.01, 1.19, -1.1], [-1.0, 2.37, -1.22], [-2.2, 2.31, -0.69], [-2.72, 1.23, -0.01], [-1.79, 0.02, 0.08], [4.68, 0.59, -0.48], [1.99, -0.5, 2.49], [0.97, 0.64, 1.75], [1.32, -2.27, 0.97], [0.01, -1.59, 1.73], [1.22, -1.04, -0.79], [-0.7, -2.2, -1.91], [0.96, 1.2, -1.55], [-0.64, 3.18, -1.72], [-2.88, 3.2, -0.75], [-3.63, 1.05, 0.47], [-2.31, -0.89, 0.56]],
 "displacements": [[0.05, 0.05, 0.09], [0.02, 0.03, 0.02], [-0.09, 0.04, -0.02], [0.03, -0.03, 0.03], [-0.02, -0.06, -0.13], [-0.05, 0.05, 0.04], [0.09, 0.03, 0.05], [0.06, -0.09, -0.05], [0.18, 0.01, 0.0], [0.0, 0.07, -0.04], [0.07, 0.04, -0.08], [-0.01, 0.11, -0.04], [0.09, 0.01, -0.04], [0.11, 0.07, 0.01], [0.07, -0.06, -0.16], [0.01, -0.02, 0.07], [-0.09, 0.04, -0.14], [0.07, 0.0, -0.02], [0.06, -0.02, 0.2], [0.06, 0.1, 0.01], [0.14, -0.01, -0.02], [0.01, -0.01, -0.03], [0.03, 0.06, -0.07], [0.06, -0.04, 0.0], [-0.09, 0.0, -0.06]],
 "forces": [[3.29, 0.81, -2.55], [-2.54, 0.03, 0.68], [5.22, -3.9, -2.23], [-3.17, 4.87, -2.74], [0.81, 1.88, 6.64], [0.72, -2.49, -2.77], [-0.95, -0.57, 0.01], [0.13, 5.27, -1.29], [-6.09, 0.46, 1.27], [5.78, -5.3, 0.18], [-4.5, 1.59, 1.43], [4.88, -4.36, -0.19], [-3.65, 0.96, 0.27], [-2.29, -0.64, 1.9], [0.09, -0.09, 2.1], [-2.53, 3.2, 0.38], [3.29, -3.94, 0.2], [-1.84, -0.62, 1.22], [2.29, -0.04, -2.48], [-1.18, -0.95, 0.2], [1.11, 0.18, -0.49], [0.81, 2.32, -1.26], [0.67, -0.59, -0.19], [-1.49, 0.55, 0.42], [1.15, 1.35, -0.69]],
 "work": [[0.01], [0.02], [0.29], [0.16], [0.5], [0.14], [0.05], [0.2], [0.55], [0.19], [0.18], [0.26], [0.16], [0.14], [0.16], [0.03], [0.24], [0.08], [0.18], [0.08], [-0.08], [-0.01], [0.0], [0.06], [0.03]]}

Sum of the work: 3.61 eV. Energy above the relaxed shape: 3.84 eV

## C=C[C@@H]1C=CCC[C@H]1C#N

{"atoms": ["C", "C", "C", "C", "C", "C", "C", "C", "C", "N", "H", "H", "H", "H", "H", "H", "H", "H", "H", "H", "H"],
 "positions": [[1.8, -0.75, -1.74], [1.07, -1.37, -1.03], [-0.26, -1.02, -0.66], [-0.78, 0.35, -1.18], [-0.84, 1.59, -0.53], [-0.34, 1.74, 0.87], [0.4, 0.62, 1.29], [-0.27, -0.79, 1.01], [-1.4, -0.85, 1.55], [-2.61, -1.03, 2.12], [1.59, 0.35, -2.1], [2.69, -1.14, -2.12], [1.28, -2.29, -0.71], [-1.05, -1.68, -0.7], [-1.11, 0.22, -2.2], [-1.2, 2.32, -0.91], [-1.4, 1.87, 1.6], [0.25, 2.73, 1.03], [1.39, 0.35, 0.94], [0.61, 0.55, 2.5], [0.35, -1.58, 1.43]],
 "displacements": [[-0.04, -0.07, 0.09], [0.06, 0.04, 0.05], [0.05, -0.08, -0.12], [0.02, 0.01, -0.02], [0.01, 0.09, -0.01], [0.06, 0.05, -0.03], [-0.03, 0.11, -0.09], [-0.04, 0.02, 0.01], [0.17, 0.05, -0.04], [0.01, -0.08, 0.06], [0.0, 0.01, 0.02], [-0.09, -0.06, 0.05], [-0.02, 0.13, 0.1], [-0.01, 0.05, 0.06], [0.03, -0.06, -0.01], [0.06, -0.05, 0.12], [-0.13, 0.04, 0.06], [0.07, 0.12, 0.05], [-0.03, -0.18, 0.03], [0.03, -0.01, 0.04], [0.0, 0.07, 0.04]],
 "forces": [[5.94, 8.98, -7.29], [-6.77, -3.93, 4.3], [-1.59, 5.32, 4.18], [0.19, 1.37, 0.77], [4.79, -11.63, 3.56], [-3.16, 3.73, 1.06], [2.37, -4.93, 4.95], [9.1, 1.15, -5.01], [-19.72, -2.61, 8.8], [10.05, 1.75, -4.73], [0.18, -2.49, 0.69], [1.47, -0.47, -0.23], [1.25, -3.76, 1.08], [-1.21, -2.06, -1.04], [-0.3, 0.6, -0.24], [-4.45, 8.68, -5.08], [2.91, -0.29, -1.85], [-1.06, -1.51, -0.41], [0.42, 1.28, -0.79], [-0.72, 0.65, -2.68], [0.3, 0.17, -0.04]],
 "work": [[0.76], [0.17], [0.5], [0.0], [0.52], [0.02], [0.53], [0.2], [1.92], [0.16], [0.01], [0.06], [0.2], [0.08], [0.02], [0.66], [0.25], [0.14], [0.13], [0.07], [-0.01]]}

Sum of the work: 6.38 eV. Energy above the relaxed shape: 6.21 eV

## CP(C)/N=C/C=C/c1ccc(C(F)(F)F)cc1

{"atoms": ["C", "P", "C", "N", "C", "C", "C", "C", "C", "C", "C", "C", "F", "F", "F", "C", "C", "H", "H", "H", "H", "H", "H", "H", "H", "H", "H", "H", "H", "H"],
 "positions": [[-3.76, 3.5, -2.27], [-4.1, 2.08, -1.29], [-4.14, 2.8, 0.33], [-2.64, 1.35, -1.3], [-2.0, 0.84, -0.3], [-0.81, 0.04, -0.45], [0.0, -0.32, 0.54], [1.16, -0.98, 0.57], [1.7, -1.63, 1.79], [2.85, -2.28, 1.73], [3.65, -2.49, 0.61], [4.89, -3.29, 0.68], [5.35, -3.52, -0.49], [4.66, -4.43, 1.24], [5.81, -2.72, 1.47], [3.13, -2.08, -0.51], [1.93, -1.29, -0.72], [-2.94, 4.12, -1.91], [-4.7, 4.21, -2.19], [-3.61, 3.29, -3.3], [-4.97, 3.49, 0.48], [-3.28, 3.4, 0.69], [-4.35, 1.96, 1.25], [-2.35, 0.96, 0.7], [-0.35, 0.02, -1.55], [-0.46, -0.23, 1.58], [1.14, -1.38, 2.69], [3.27, -2.71, 2.69], [3.69, -2.2, -1.52], [1.53, -0.86, -1.52]],
 "displacements": [[0.04, -0.03, -0.04], [0.08, 0.02, -0.07], [0.06, -0.03, -0.11], [0.0, 0.04, 0.03], [0.01, -0.01, 0.02], [-0.06, -0.1, 0.02], [0.08, 0.02, -0.05], [-0.03, 0.09, 0.01], [0.0, -0.06, 0.02], [-0.04, -0.01, -0.07], [0.06, 0.0, -0.01], [0.01, -0.03, 0.0], [-0.06, -0.06, 0.04], [-0.06, 0.03, -0.01], [0.01, -0.11, 0.07], [0.03, -0.07, 0.08], [0.02, 0.01, -0.11], [0.0, 0.04, -0.08], [-0.03, 0.02, 0.05], [-0.02, 0.07, -0.05], [0.06, -0.05, 0.0], [-0.01, 0.03, 0.04], [0.02, -0.13, 0.03], [0.02, 0.0, -0.01], [0.05, 0.01, -0.06], [0.05, -0.05, 0.01], [-0.01, 0.02, 0.0], [-0.01, -0.05, -0.04], [0.04, -0.02, -0.02], [-0.01, 0.07, 0.04]],
 "forces": [[-1.72, 2.92, -0.06], [-1.27, -0.76, 0.3], [-0.87, -0.72, 4.38], [1.94, -1.32, -0.33], [-0.26, -0.23, -0.73], [1.69, 1.2, -4.25], [-4.64, 1.45, 3.42], [6.53, -4.58, -2.6], [-3.46, 3.5, -2.25], [3.6, -2.5, 3.67], [-0.96, -0.23, 2.46], [-0.48, 1.47, 1.44], [1.54, -0.15, -2.04], [-0.6, -2.48, 1.07], [0.37, 0.45, -0.42], [-1.2, 2.76, -8.33], [0.69, -1.63, 8.94], [0.36, -0.06, 0.15], [1.53, -1.36, -0.21], [0.05, -0.31, -0.61], [-0.33, -0.15, -0.3], [0.05, -0.59, -0.52], [0.64, 2.09, -2.66], [-0.38, 0.12, 1.03], [-1.41, -0.18, 2.35], [0.39, 0.22, -1.1], [0.41, -0.54, 0.04], [-0.74, 0.6, -1.12], [-0.72, -0.15, 1.99], [-0.76, 1.15, -3.7]],
 "work": [[0.08], [0.07], [0.26], [0.03], [0.01], [0.15], [0.26], [0.32], [0.13], [0.19], [0.04], [0.02], [0.08], [0.02], [0.04], [0.45], [0.49], [0.01], [0.04], [0.0], [0.01], [0.02], [0.17], [0.01], [0.11], [0.0], [0.01], [-0.01], [0.03], [0.03]]}

Sum of the work: 3.05 eV. Energy above the relaxed shape: 3.12 eV

## CO/C(CC(N)=O)=N\CBr

{"atoms": ["C", "O", "C", "C", "C", "N", "O", "N", "C", "Br", "H", "H", "H", "H", "H", "H", "H", "H", "H"],
 "positions": [[2.0, -0.73, 0.91], [0.49, -0.58, 1.05], [-0.29, -0.66, 0.17], [0.23, -0.34, -1.35], [0.62, 1.09, -1.58], [-0.5, 1.92, -1.36], [1.81, 1.6, -1.84], [-1.53, -0.54, 0.13], [-2.2, -0.74, 1.41], [-2.12, 0.97, 2.27], [2.23, -0.62, 2.03], [2.38, -1.73, 0.43], [2.26, 0.14, 0.39], [1.2, -0.99, -1.56], [-0.41, -0.75, -2.07], [-1.24, 1.56, -0.93], [-0.19, 2.92, -1.44], [-3.11, -0.93, 1.32], [-1.63, -1.3, 2.16]],
 "displacements": [[0.09, -0.07, -0.06], [0.01, 0.13, -0.05], [0.0, -0.03, 0.17], [-0.12, 0.07, -0.01], [-0.03, 0.01, -0.02], [-0.1, 0.03, 0.0], [0.05, 0.14, 0.06], [0.03, 0.11, 0.05], [-0.07, 0.02, 0.02], [0.09, -0.04, 0.02], [-0.05, -0.03, 0.04], [0.1, -0.17, -0.07], [0.04, -0.08, -0.01], [-0.08, -0.04, -0.09], [-0.04, -0.02, 0.01], [0.02, 0.02, 0.03], [0.07, 0.04, -0.01], [0.06, 0.14, 0.0], [-0.06, 0.08, 0.08]],
 "forces": [[-1.05, -1.78, 2.4], [6.78, -1.07, 7.75], [-2.48, 2.14, -11.68], [4.93, -2.86, 1.61], [1.49, 3.72, 0.17], [7.58, 2.43, -3.43], [-5.05, -2.68, 1.01], [-3.66, -1.8, 1.98], [8.24, 2.27, 0.54], [-0.36, 1.31, 0.72], [0.17, -0.47, -2.11], [-1.18, 2.08, 1.01], [0.89, 0.98, -0.98], [-1.64, 1.39, 0.53], [-1.67, -0.09, -0.88], [-3.9, -1.38, 2.22], [-1.35, -1.67, 0.51], [-7.35, -1.92, -0.77], [-0.39, -0.6, -0.6]],
 "work": [[0.06], [0.23], [1.02], [0.4], [0.01], [0.34], [0.28], [0.1], [0.26], [0.04], [0.04], [0.27], [0.02], [-0.01], [-0.03], [0.02], [0.08], [0.35], [0.04]]}

Sum of the work: 3.52 eV. Energy above the relaxed shape: 3.51 eV